Computed bond dissociation enthalpies (isolated molecules, 298.15 K, from a machine-learned potential, ±0.5 kcal/mol)

**C[Si](C)(C)C1CCS1**

| bond | radicals formed | bond dissociation enthalpy (kcal/mol) |
| --- | --- | --- |
| C-H | [CH2][Si](C)(C)C1CCS1 + [H] | 101.0 |
| C-H | C[Si](C)(C)C1[CH]CS1 + [H] | 97.0 |
| C-H | C[Si](C)(C)C1C[CH]S1 + [H] | 92.7 |
| C-Si | [CH3] + C[Si](C)C1CCS1 | 91.8 |
| C-H | C[Si](C)(C)[C]1CCS1 + [H] | 87.8 |
| C-Si | C[Si](C)C + [CH]1CCS1 | 84.1 |

**C[Si](C)(C)C1CCSC1**

| bond | radicals formed | bond dissociation enthalpy (kcal/mol) |
| --- | --- | --- |
| C-H | [CH2][Si](C)(C)C1CCSC1 + [H] | 101.1 |
| C-H | C[Si](C)(C)C1[CH]CSC1 + [H] | 97.0 |
| C-H | C[Si](C)(C)[C]1CCSC1 + [H] | 94.1 |
| C-Si | [CH3] + C[Si](C)C1CCSC1 | 92.9 |
| C-H | C[Si](C)(C)C1C[CH]SC1 + [H] | 91.3 |
| C-H | C[Si](C)(C)C1[CH]SCC1 + [H] | 90.3 |
| C-Si | C[Si](C)C + [CH]1CCSC1 | 87.6 |

**C[Si](C)(C)C1CNC1**

| bond | radicals formed | bond dissociation enthalpy (kcal/mol) |
| --- | --- | --- |
| C-H | [CH2][Si](C)(C)C1CNC1 + [H] | 101.3 |
| C-H | C[Si](C)(C)[C]1CNC1 + [H] | 96.1 |
| N-H | C[Si](C)(C)C1C[N]C1 + [H] | 93.5 |
| C-Si | [CH3] + C[Si](C)C1CNC1 | 92.7 |
| C-H | C[Si](C)(C)C1[CH]NC1 + [H] | 92.7 |
| C-Si | C[Si](C)C + [CH]1CNC1 | 90.6 |